## Acidities, computed (gas phase, 298.15 K, from a machine-learned potential, ±0.03 eV)

### NC(=O)c1ccc2cccc(C=O)c2c1

ion formed	atom	deprotonation enthalpy (eV)
[NH-]C(=O)c1ccc2cccc(C=O)c2c1	N	15.131

### NC(=O)c1ccc2cccc(CO)c2c1

ion formed	atom	deprotonation enthalpy (eV)
[NH-]C(=O)c1ccc2cccc(CO)c2c1	N	15.166
NC(=O)c1ccc2cccc(C[O-])c2c1	O	15.570

### NC(=O)c1ccc2cccc(Cl)c2c1

ion formed	atom	deprotonation enthalpy (eV)
[NH-]C(=O)c1ccc2cccc(Cl)c2c1	N	15.184

### NC(=O)c1ccc2cccc(F)c2c1

ion formed	atom	deprotonation enthalpy (eV)
[NH-]C(=O)c1ccc2cccc(F)c2c1	N	15.195

### NC(=O)c1ccc2cccc(N)c2c1

ion formed	atom	deprotonation enthalpy (eV)
[NH-]c1cccc2ccc(C(N)=O)cc12	N	15.211
[NH-]C(=O)c1ccc2cccc(N)c2c1	N	15.239

### NC(=O)c1ccc2cccc(O)c2c1

ion formed	atom	deprotonation enthalpy (eV)
NC(=O)c1ccc2cccc([O-])c2c1	O	14.503
[NH-]C(=O)c1ccc2cccc(O)c2c1	N	15.140

### NC(=O)c1ccc2cccc(S)c2c1

ion formed	atom	deprotonation enthalpy (eV)
NC(=O)c1ccc2cccc([S-])c2c1	S	14.214
[NH-]C(=O)c1ccc2cccc(S)c2c1	N	15.155

### NC(=O)c1cccc2ccc(C(=O)O)cc12

ion formed	atom	deprotonation enthalpy (eV)
NC(=O)c1cccc2ccc(C(=O)[O-])cc12	O	14.477
[NH-]C(=O)c1cccc2ccc(C(=O)O)cc12	N	15.036